Proton affinities of C=CC(O)C(=O)OCN, computed (isolated molecules, 298.15 K, from a machine-learned potential, ±0.5 kcal/mol)

{"ion_formed": "C=CC(O)C(=O)OC[NH3+]", "atom": "N", "proton_affinity_kcal_per_mol": 206.4}